## Bonds broken and formed (calculated, gas phase, 298.15 K, bond dissociation enthalpies in kJ/mol, machine-learned potential, ±2 kJ/mol)

CC(C)(C)CSCN + O -> CC(C)(C)O + CSCN
Broken: C-C in CC(C)(C)CSCN 330, O-H in O 496
Formed: C-O in CC(C)(C)O 402, C-H in CSCN 391
ΔH = 826 - 793 = 33 kJ/mol

CCCCCCF + OO -> CCCO + OCCCF
Broken: C-C in CCCCCCF 373, O-O in OO 210
Formed: C-O in CCCO 393, C-O in OCCCF 396
ΔH = 583 - 789 = -206 kJ/mol